Reaction thermochemistry, computed (isolated molecules, 298.15 K, machine-learned potential, ±3 kJ/mol)

reaction                                                                                          heat of reaction (kJ/mol)  Gibbs energy of reaction (kJ/mol)
CS(=O)(=O)c1cocc1C(F)(F)F + C -> Cc1cocc1S(C)(=O)=O + FC(F)F                                      3                          -6
CS(=O)(=O)c1cocc1C(F)(F)F + ClCl -> CS(=O)(=O)c1coc(Cl)c1C(F)(F)F + Cl                            -99                        -96
CS(=O)(=O)c1cocc1C(F)(F)F + O[N+](=O)[O-] -> CS(=O)(=O)c1coc([N+](=O)[O-])c1C(F)(F)F + O          -66                        -59
CS(=O)(=O)c1cocc1C(F)(F)F + ClCl -> O=S(=O)(CCl)c1cocc1C(F)(F)F + Cl                              -96                        -93
CS(=O)(=O)c1cocc1C(F)(F)F + O[N+](=O)[O-] -> CS(=O)(=O)c1c(C(F)(F)F)coc1[N+](=O)[O-] + O          -66                        -59
CS(=O)(=O)c1cocc1C(F)(F)F + ClCl -> CS(=O)(=O)c1c(C(F)(F)F)coc1Cl + Cl                            -98                        -95
CS(=O)(=O)c1cocc1F + ClCl -> CS(=O)(=O)c1coc(Cl)c1F + Cl                                          -102                       -101
CS(=O)(=O)c1cocc1F + ClCl -> CS(=O)(=O)c1c(F)coc1Cl + Cl                                          -99                        -96
CS(=O)(=O)c1cocc1F + ClCl -> O=S(=O)(CCl)c1cocc1F + Cl                                            -96                        -93
CS(=O)(=O)c1cocc1F + O[N+](=O)[O-] -> CS(=O)(=O)c1c(F)coc1[N+](=O)[O-] + O                        -72                        -64
CS(=O)(=O)c1cocc1F + O[N+](=O)[O-] -> CS(=O)(=O)c1coc([N+](=O)[O-])c1F + O                        -84                        -79
CS(=O)(=O)c1cocc1S(C)(=O)=O + O[N+](=O)[O-] -> CS(=O)(=O)c1coc([N+](=O)[O-])c1S(C)(=O)=O + O      -61                        -57
CS(=O)(=O)c1cocc1S(C)(=O)=O + ClCl -> CS(=O)(=O)c1coc(Cl)c1S(C)(=O)=O + Cl                        -97                        -96
CS(=O)(=O)c1cocc1S(C)(=O)=O + ClCl -> CS(=O)(=O)c1cocc1S(=O)(=O)CCl + Cl                          -96                        -95
CS(=O)(=O)c1cocc1[N+](=O)[O-] + ClCl -> CS(=O)(=O)c1coc(Cl)c1[N+](=O)[O-] + Cl                    -98                        -96
CS(=O)(=O)c1cocc1[N+](=O)[O-] + O[N+](=O)[O-] -> CS(=O)(=O)c1coc([N+](=O)[O-])c1[N+](=O)[O-] + O  -61                        -57
CS(=O)(=O)c1cocc1[N+](=O)[O-] + 3 [H][H] -> CS(=O)(=O)c1cocc1N + 2 O                              -487                       -474
CS(=O)(=O)c1cocc1[N+](=O)[O-] + ClCl -> O=[N+]([O-])c1cocc1S(=O)(=O)CCl + Cl                      -96                        -94
CS(=O)(=O)c1cocc1[N+](=O)[O-] + ClCl -> CS(=O)(=O)c1c([N+](=O)[O-])coc1Cl + Cl                    -94                        -91
CS(=O)(=O)c1cocc1[N+](=O)[O-] + O[N+](=O)[O-] -> CS(=O)(=O)c1c([N+](=O)[O-])coc1[N+](=O)[O-] + O  -56                        -51